## Bonds broken and formed (computed, gas phase, 298.15 K, bond dissociation enthalpies in kJ/mol, from a machine-learned potential, ±1.9 kJ/mol)

N#CCC(=O)CCO + hydrogen, [H][H] → acetonitrile, CC#N + O=CCCO: ΔH -29 kJ/mol
  broken: C-C in N#CCC(=O)CCO 316, H-H in hydrogen, [H][H] 435
  formed: C-H in acetonitrile, CC#N 403, C-H in O=CCCO 377

N#CCC(=O)CF + chloromethane, CCl → CC(=O)CF + N#CCCl: ΔH 5 kJ/mol
  broken: C-C in N#CCC(=O)CF 313, C-Cl in chloromethane, CCl 350
  formed: C-C in CC(=O)CF 361, C-Cl in N#CCCl 297

N#CCC(=O)CS + hydrogen sulfide, S → O=C(CS)CS + hydrogen cyanide, C#N: ΔH 35 kJ/mol
  broken: C-C in N#CCC(=O)CS 470, S-H in hydrogen sulfide, S 380
  formed: C-S in O=C(CS)CS 287, C-H in hydrogen cyanide, C#N 528